# Electron affinities of radicals, computed (isolated molecules, 298.15 K, from a machine-learned potential, ±0.6 kcal/mol)

radical	anion	electron affinity (kcal/mol)
CN(C)c1ccc2c(c1)[N]C=C2Cl	CN(C)c1ccc2c(Cl)c[n-]c2c1	54.7